Computed effects of one substituent (gas phase, 298.15 K, machine-learned potential, ±0.5 kcal/mol):

Bond dissociation enthalpy

substituent: molecule | product | bond dissociation enthalpy (kcal/mol)
- methylthio: COP(=O)(OC)OCC(O)CSC | COP(=O)(OC)OCC([O])CSC + [H] | 108.8
- tert-butyl: COP(=O)(OC)OCC(O)CC(C)(C)C | COP(=O)(OC)OCC([O])CC(C)(C)C + [H] | 109.0
- H: COP(=O)(OC)OCC(C)O | COP(=O)(OC)OCC(C)[O] + [H] | 109.5
- methoxy: COCC(O)COP(=O)(OC)OC | COCC([O])COP(=O)(OC)OC + [H] | 111.0
- fluoro: COP(=O)(OC)OCC(O)CF | COP(=O)(OC)OCC([O])CF + [H] | 111.4

Deprotonation enthalpy

substituent: molecule | product | deprotonation enthalpy (kcal/mol)
- formyl: O=CC1CC(=O)N(S)C1 | O=C[C-]1CC(=O)N(S)C1 | 350.3
- carboxy: O=C(O)C1CC(=O)N(S)C1 | O=C(O)[C-]1CC(=O)N(S)C1 | 354.7
- methylsulfonyl: CS(=O)(=O)C1CC(=O)N(S)C1 | CS(=O)(=O)[C-]1CC(=O)N(S)C1 | 354.9
- methoxycarbonyl: COC(=O)C1CC(=O)N(S)C1 | COC(=O)[C-]1CC(=O)N(S)C1 | 357.9
- cyano: N#CC1CC(=O)N(S)C1 | N#C[C-]1CC(=O)N(S)C1 | 359.2

substituent: molecule | product | deprotonation enthalpy (kcal/mol)
- hydroxymethyl: NC(CO)CCO | [NH-]C(CO)CCO | 368.0
- methylsulfonyl: CS(=O)(=O)CC(N)CO | CS(=O)(=O)CC([NH-])CO | 370.9
- chloro: NC(CO)CCl | [NH-]C(CO)CCl | 372.3
- ethyl: CCCC(N)CO | CCCC([NH-])CO | 381.0
- dimethylamino: CN(C)CC(N)CO | CN(C)CC([NH-])CO | 382.2